A relaxed molecule, calculated positions (Å). Atoms in the order of the SMILES, hydrogens last

O1: at (-0.942, 2.071, -0.283)
B2: at (-0.301, 1.654, -1.424)
O3: at (-0.643, 2.088, -2.679)
C4: at (0.862, 0.639, -1.284)
C5: at (1.687, 0.595, 0.006)
C6: at (0.850, -0.374, -0.139)
C7: at (0.132, -1.534, 0.365)
C8: at (0.313, -1.927, 1.804)
C9: at (-0.971, -1.288, 1.371)
H10: at (-1.652, 2.698, -0.425)
H11: at (-1.370, 2.710, -2.712)
H12: at (1.363, 0.332, -2.199)
H13: at (2.410, 1.139, 0.580)
H14: at (-0.043, -2.323, -0.352)
H15: at (0.304, -2.980, 2.040)
H16: at (0.998, -1.329, 2.385)
H17: at (-1.145, -0.259, 1.647)
H18: at (-1.851, -1.908, 1.302)

SMILES: OB(O)[C@H]1C=C1C1CC1